Tautomeric equilibria, calculated (isolated molecules, 298.15 K, ±0.4 to 1 kcal/mol)

tautomer A	tautomer B	ΔH (A to B) (kcal/mol)	ΔG (A to B) (kcal/mol)	B at equilibrium (%)
CS(=O)(=O)COC(=O)NCCc1ccccc1	CS(=O)(=O)COC(O)=NCCc1ccccc1	19.3	19.3	<1
C=CC(OC(=O)CC1CCC1)[N+](=O)[O-]	C=CC(OC(O)=CC1CCC1)=[N+]([O-])O	33.2	33.6	<1
C=CC(OC(=O)CC1CCC1)[N+](=O)[O-]	C=CC(OC(O)=CC1CCC1)[N+](=O)[O-]	24.7	24.5	<1
C=CC(OC(=O)CC1CCC1)[N+](=O)[O-]	C=CC(OC(=O)CC1CCC1)=[N+]([O-])O	10.7	10.3	<1
NCc1c[nH]c(F)n1	NCc1cnc(F)[nH]1	-0.5	-0.3	63
NC(=O)CC(=O)C(O)C=O	NC(O)=CC(=O)C(O)=CO	1.9	2.9	<1
NC(=O)CC(=O)C(O)C=O	NC(=O)C=C(O)C(=O)CO	-3.3	-3.0	>99
NC(=O)CC(=O)C(O)C=O	NC(=O)CC(=O)C(O)=CO	-2.8	-1.6	94
NC(=O)CC(=O)C(O)C=O	NC(O)=CC(O)=C(O)C=O	11.0	12.1	<1
CC(=O)CCC(=O)CF	C=C(O)CCC(=O)CF	12.3	13.3	<1
CC(=O)CCC(=O)CF	CC(O)=CC=C(O)CF	16.1	17.2	<1
CC(=O)CCC(=O)CF	CC(O)=CCC(=O)CF	10.1	11.0	<1
CC(=O)CCC(=O)CF	CC(=O)CC=C(O)CF	8.3	9.3	<1
C=C(OCNN)c1nc(C(=O)NCCO)nn1C=Nc1nnno1	C=C(OCNN)c1nc(C(O)=NCCO)nn1C=Nc1nnno1	17.1	17.7	<1